Calculated reaction enthalpies from bond strengths (isolated molecules, 298.15 K, bond dissociation enthalpies in kJ/mol, ±2 kJ/mol):

CN(C)N1CCOCC1 + chlorine, ClCl -> CN(C)N1CCOC(Cl)C1 + hydrogen chloride, Cl: ΔH -136.7 kJ/mol
  broken: C-H in CN(C)N1CCOCC1 407.4, Cl-Cl in chlorine, ClCl 242.0
  formed: C-Cl in CN(C)N1CCOC(Cl)C1 355.0, H-Cl in hydrogen chloride, Cl 431.1

CN1CCOC(CO)C1 + hydrogen peroxide, OO -> OCC1CN(O)CCO1 + methanol, CO: ΔH -101.1 kJ/mol
  broken: N-C in CN1CCOC(CO)C1 336.4, O-O in hydrogen peroxide, OO 209.5
  formed: N-O in OCC1CN(O)CCO1 262.9, C-O in methanol, CO 384.1